**Enthalpies of isomers (calculated, gas phase, 298.15 K)**

C10H10ClNO2 (±0.01 eV):

isomer: relative enthalpy (eV)
NC(=O)/C=C(/O)Cc1ccc(Cl)cc1: 0.428
NC(=O)/C=C(\O)Cc1ccc(Cl)cc1: 0.000

C12H14FNOS (±0.03 eV):

FC#C[C@H]1C[C@H](NOCCc2ccsc2)C1: 5.327
CS[C@@]1(C)CCc2c(F)cnc(C=O)c2C1: 0.000

C9H10O3 (±0.01 eV):

C#CC[C@@H](C=C)O/C=C\C(=O)O: 0.134
C#CC[C@@H](C=C)O/C=C/C(=O)O: 0.000

C7H5F2NO2 (±0.02 eV):

O=[N+]([O-])c1cccc(C(F)F)c1: 3.096
O=[N+]([O-])c1ccc(C(F)F)cc1: 3.092
C#C[C@@H]1C(=O)NC(=O)[C@H]1C(F)F: 1.307
O=C(O)c1cccnc1C(F)F: 0.179
O=C(O)c1ncccc1C(F)F: 0.000

C8H11BrOS2 (±0.02 eV):

C#C[C@@H]1C[C@@H](OC)[C@@](Br)(SC)S1: 1.666
C[S@@](=O)CC[C@H](Br)c1cccs1: 0.000

C8H12O (±0.008 eV):

C#CC[C@@H]1O[C@@H]1C(C)C: 0.044
C#CC[C@@H]1O[C@H]1C(C)C: 0.000

C6H7FOS (±0.008 eV):

C#C[C@@]1(S)C[C@H](F)CO1: 0.022
C#C[C@@]1(S)C[C@@H](F)CO1: 0.000

C13H12O (±0.03 eV):

C#CCC(=C=O)CCc1ccccc1: 0.187
C#CCCC(=C=O)Cc1ccccc1: 0.128
CC#CCC(=C=O)Cc1ccccc1: 0.000